# Conformers, calculated (isolated molecules, atoms numbered as in the SMILES, hydrogens last, ±0.4 kJ/mol)

## OCC[C@@]1(C(F)F)CCCNC1

conformer: shape | relative energy (kJ/mol)
1: H13-O1-C2-C3 -69°; O1-C2-C3-C4 85°; C2-C3-C4-C5 -63°; C3-C4-C5-F6 -48°; C3 on C4 equatorial; C5 on C4 axial | 0.00
2: H13-O1-C2-C3 173°; O1-C2-C3-C4 61°; C2-C3-C4-C5 156°; C3-C4-C5-F6 57°; C3 on C4 equatorial; C5 on C4 axial | 3.34
3: H13-O1-C2-C3 69°; O1-C2-C3-C4 72°; C2-C3-C4-C5 75°; C3-C4-C5-F6 -61°; C3 on C4 equatorial; C5 on C4 axial | 5.81
4: H13-O1-C2-C3 -175°; O1-C2-C3-C4 -60°; C2-C3-C4-C5 78°; C3-C4-C5-F6 61°; C3 on C4 axial; C5 on C4 equatorial | 6.42
5: H13-O1-C2-C3 173°; O1-C2-C3-C4 63°; C2-C3-C4-C5 -75°; C3-C4-C5-F6 -58°; C3 on C4 equatorial; C5 on C4 axial | 7.77

## C/N=N/CO

1: N2-N3-C4-O5 0°; N3-C4-O5-H11 0°; hydrogen bond O5-H···N2 1.94 Å | 0.00
2: N2-N3-C4-O5 -138°; N3-C4-O5-H11 -55° | 12.18
3: N2-N3-C4-O5 143°; N3-C4-O5-H11 173° | 24.14
4: N2-N3-C4-O5 -179°; N3-C4-O5-H11 -180° | 31.56

## C=CC/C=C(/C)[Si](C)(C)C

1: C1-C2-C3-C4 117°; C2-C3-C4-C5 112°; C4-C5-Si7-C8 65° | 0.00
2: C1-C2-C3-C4 -12°; C2-C3-C4-C5 110°; C4-C5-Si7-C8 67° | 0.01
3: C1-C2-C3-C4 127°; C2-C3-C4-C5 -122°; C4-C5-Si7-C8 60° | 2.05
4: C1-C2-C3-C4 -11°; C2-C3-C4-C5 105°; C4-C5-Si7-C8 -23° | 2.10
5: C1-C2-C3-C4 123°; C2-C3-C4-C5 -101°; C4-C5-Si7-C8 91° | 4.72

## C=CC/C=C(\C)[Si](C)(C)C

1: C1-C2-C3-C4 10°; C2-C3-C4-C5 -92°; C4-C5-Si7-C8 3° | 0.00
2: C1-C2-C3-C4 116°; C2-C3-C4-C5 111°; C4-C5-Si7-C8 126° | 0.85
3: C1-C2-C3-C4 -120°; C2-C3-C4-C5 93°; C4-C5-Si7-C8 125° | 2.33
4: C1-C2-C3-C4 -121°; C2-C3-C4-C5 120°; C4-C5-Si7-C8 5° | 2.43

## CO[C@@]12CCCC[C@@H]1NCC2

1: C1-O2-C3-C4 64°; O2 on C3 axial; C11 on C3 equatorial; N9 on C8 axial | 0.00
2: C1-O2-C3-C4 -168°; O2 on C3 axial; C11 on C3 equatorial; N9 on C8 axial | 4.67
3: C1-O2-C3-C4 -83°; O2 on C3 equatorial; C11 on C3 axial; N9 on C8 equatorial | 5.99
4: C1-O2-C3-C4 178°; O2 on C3 equatorial; C11 on C3 axial; N9 on C8 equatorial | 8.21
5: C1-O2-C3-C4 63° | 13.55